**Heats of reaction, calculated (isolated molecules, 298.15 K, ±4 kJ/mol)**

| reaction | heat of reaction (kJ/mol) | Gibbs energy of reaction (kJ/mol) |
| --- | --- | --- |
| CSCNS(=O)(=O)c1cccc(Br)c1 + nitric acid (O[N+](=O)[O-]) = CSCNS(=O)(=O)c1cc(Br)ccc1[N+](=O)[O-] + water (O) | -103 | -93 |
| CSCNS(=O)(=O)c1cccc(Br)c1 + chlorine (ClCl) = CSC(Cl)NS(=O)(=O)c1cccc(Br)c1 + hydrogen chloride (Cl) | -122 | -118 |
| CSCNS(=O)(=O)c1cccc(Br)c1 + hydrogen peroxide (OO) = CS(=O)CNS(=O)(=O)c1cccc(Br)c1 + water (O) | -218 | -209 |
| CSCNS(=O)(=O)c1cccc(Br)c1 + chlorine (ClCl) = CSCNS(=O)(=O)c1ccc(Cl)c(Br)c1 + hydrogen chloride (Cl) | -112 | -109 |
| CSCNS(=O)(=O)c1cccc(Br)c1 + chlorine (ClCl) = O=S(=O)(NCSCCl)c1cccc(Br)c1 + hydrogen chloride (Cl) | -115 | -109 |
| CSCNS(=O)(=O)c1cccc(Br)c1 + chlorine (ClCl) = CSCNS(=O)(=O)c1cccc(Br)c1Cl + hydrogen chloride (Cl) | -103 | -99 |
| CSCNS(=O)(=O)c1cccc(Br)c1 + nitric acid (O[N+](=O)[O-]) = CSCNS(=O)(=O)c1ccc([N+](=O)[O-])c(Br)c1 + water (O) | -90 | -84 |
| CSCNS(=O)(=O)c1cccc(Br)c1 + hydrogen chloride (Cl) = CSCNS(=O)(=O)c1cccc(Cl)c1 + hydrogen bromide (Br) | 4 | 4 |